Bond dissociation enthalpy by substituent (calculated, gas phase, 298.15 K, from a machine-learned potential, ±0.5 kcal/mol):

substituent	molecule	product	bond dissociation enthalpy (kcal/mol)
2-thienyl	CCC(O)(Cc1cccs1)OC	CCC([O])(Cc1cccs1)OC + [H]	106.2
4-aminophenyl	CCC(O)(Cc1ccc(N)cc1)OC	CCC([O])(Cc1ccc(N)cc1)OC + [H]	106.3
silyl	CCC(O)(C[SiH3])OC	CCC([O])(C[SiH3])OC + [H]	106.4
4-chlorophenyl	CCC(O)(Cc1ccc(Cl)cc1)OC	CCC([O])(Cc1ccc(Cl)cc1)OC + [H]	107.0
dimethylphosphino	CCC(O)(CP(C)C)OC	CCC([O])(CP(C)C)OC + [H]	107.3
trifluoromethyl	CCC(O)(CC(F)(F)F)OC	CCC([O])(CC(F)(F)F)OC + [H]	108.1
carboxy	CCC(O)(CC(=O)O)OC	CCC([O])(CC(=O)O)OC + [H]	109.9
nitro	CCC(O)(C[N+](=O)[O-])OC	CCC([O])(C[N+](=O)[O-])OC + [H]	110.1

substituent	molecule	product	bond dissociation enthalpy (kcal/mol)
ethynyl	C#CCCCCCC1CC1	C#C[CH2] + [CH2]CCCC1CC1	78.6
amino	NCCCCCC1CC1	[CH2]N + [CH2]CCCC1CC1	81.8
mercapto	SCCCCCC1CC1	[CH2]S + [CH2]CCCC1CC1	83.1
cyano	N#CCCCCCC1CC1	[CH2]C#N + [CH2]CCCC1CC1	83.6
aminomethyl	NCCCCCCC1CC1	[CH2]CN + [CH2]CCCC1CC1	88.4
chloro	ClCCCCCC1CC1	[CH2]Cl + [CH2]CCCC1CC1	88.7
H	CCCCCC1CC1	[CH3] + [CH2]CCCC1CC1	89.4
bromo	BrCCCCCC1CC1	[CH2]Br + [CH2]CCCC1CC1	89.8